## Calculated bond lengths and angles (gas phase, atoms numbered as in the SMILES, hydrogens last)

### C[Si](C)(C)C[Si@](C)(CC=O)c1cccc(O)c1

bond: length (Å)
C1-Si2: 1.870
Si2-C3: 1.869
Si2-C4: 1.869
Si2-C5: 1.880
C5-Si6: 1.859
Si6-C7: 1.868
Si6-C8: 1.898
C8-C9: 1.487
C9=O10: 1.212
Si6-C11: 1.871
C11:C12: 1.403
C12:C13: 1.388
C13:C14: 1.392
C14:C15: 1.390
C15-O16: 1.364
C15:C17: 1.392
C17:C11: 1.396

angle: value (degrees)
C1-Si2-C3: 109.2
C1-Si2-C4: 109.4
C1-Si2-C5: 110.1
C3-Si2-C4: 109.0
C3-Si2-C5: 107.8
C4-Si2-C5: 111.4
Si2-C5-Si6: 120.1
C5-Si6-C7: 110.6
C5-Si6-C8: 109.5
C5-Si6-C11: 110.7
C7-Si6-C8: 108.5
C7-Si6-C11: 109.4
C8-Si6-C11: 108.1
Si6-C8-C9: 110.1

### O=C(CC(=O)OO)NCc1ccccc1

bond: length (Å)
O1=C2: 1.218
C2-C3: 1.529
C3-C4: 1.498
C4=O5: 1.211
C4-O6: 1.339
O6-O7: 1.436
C2-N8: 1.347
N8-C9: 1.455
C9-C10: 1.507
C10:C11: 1.396
C11:C12: 1.389
C12:C13: 1.392
C13:C14: 1.389
C14:C15: 1.392
C15:C10: 1.392

angle: value (degrees)
O1-C2-C3: 119.2
O1-C2-N8: 124.4
C3-C2-N8: 116.3
C2-C3-C4: 116.1
C3-C4-O5: 127.2
C3-C4-O6: 110.7
O5-C4-O6: 122.0
C4-O6-O7: 110.8
C2-N8-C9: 121.2
N8-C9-C10: 112.7
C9-C10-C11: 120.1
C9-C10-C15: 120.7
C11-C10-C15: 119.2
C10-C11-C12: 120.2

### CC(=O)C[C@H]1C(=O)NC(=O)[C@H]1CCO

bond: length (Å)
C1-C2: 1.504
C2=O3: 1.212
C2-C4: 1.512
C4-C5: 1.515
C5-C6: 1.518
C6=O7: 1.204
C6-N8: 1.385
N8-C9: 1.378
C9=O10: 1.210
C9-C11: 1.521
C11-C12: 1.534
C12-C13: 1.526
C13-O14: 1.410
C11-C5: 1.545

angle: value (degrees)
C1-C2-O3: 122.2
C1-C2-C4: 116.5
O3-C2-C4: 121.3
C2-C4-C5: 112.5
C4-C5-C6: 111.6
C4-C5-C11: 119.0
C6-C5-C11: 104.8
C5-C6-O7: 127.9
C5-C6-N8: 106.9
O7-C6-N8: 125.2
C6-N8-C9: 114.2
N8-C9-O10: 124.0
N8-C9-C11: 108.0
O10-C9-C11: 127.9